**(CaS)14 clusters by shape (from a machine-learned potential, ±0.4 kcal/mol), calculated**

{"shape": "irregular", "neighbours per atom": "3.7", "length × width × height (Å)": "10.4 × 7.8 × 3.1", "energy above the lowest of the shapes tried (kcal/mol)": "0.0"}
{"shape": "block of 2 × 2 × 7 atoms", "neighbours per atom": "3.7", "length × width × height (Å)": "16.2 × 3.0 × 3.0", "energy above the lowest of the shapes tried (kcal/mol)": "2.9"}

Lowest (Å):
28
Ca14S14
S      -1.476      0.111      6.241
Ca      1.205      0.192      5.990
Ca     -1.246     -1.811      4.467
S       1.394     -1.963      4.516
Ca     -1.319      2.368      4.919
S       1.308      2.607      4.972
S      -1.531     -1.632      1.837
S      -1.664      2.744      2.320
Ca     -1.440      0.749      0.350
Ca      1.263     -1.539      1.892
Ca     -1.221     -3.142     -0.412
S       1.553     -3.139     -0.247
Ca      1.187      2.875      2.315
S       1.408      0.817      0.447
Ca     -1.379      4.568      0.428
S       1.202      4.838      0.482
S      -1.372     -0.900     -1.911
S      -1.559      2.885     -1.567
Ca     -1.239      1.181     -3.633
S      -1.231     -4.758     -2.567
Ca     -1.147     -2.535     -4.115
Ca      1.352     -4.550     -2.459
Ca      1.455     -0.855     -1.856
S       1.680     -2.541     -4.132
Ca      1.204      2.922     -1.380
S       1.546      1.370     -3.563
S      -1.227     -0.415     -5.801
Ca      1.353     -0.351     -5.558

**(ZnSe)3 clusters by shape (±0.4 kcal/mol)**

shape      neighbours per atom  length × width × height (Å)  energy above the lowest (kcal/mol)
flat ring  2.0                  4.4 × 4.2 × 0.0              0.0
chain      1.7                  7.7 × 3.1 × 1.4              67.9

Lowest (Å):
atom,x,y,z
Se,-1.854,-1.988,1.012
Zn,-1.024,0.097,1.392
Zn,-1.374,-1.324,-1.111
Se,-0.679,-0.042,-2.857
Se,-0.139,2.159,1.017
Zn,-0.269,1.355,-1.109